**Reaction enthalpies from bond strengths (calculated, isolated molecules, 298.15 K, bond dissociation enthalpies in kcal/mol, machine-learned potential, ±0.5 kcal/mol)**

O=Cc1ccns1 + OO (hydrogen peroxide) → O (water) + O=C(O)c1ccns1
Broken: H-C in O=Cc1ccns1 90.6, O-O in OO (hydrogen peroxide) 50.1
Formed: H-O in O (water) 118.6, C-O in O=C(O)c1ccns1 109.2
ΔH = 140.7 - 227.8 = -87.1 kcal/mol

Clc1cccnn1 + Cl (hydrogen chloride) → ClCl (chlorine) + c1ccnnc1
Broken: Cl-C in Clc1cccnn1 92.6, Cl-H in Cl (hydrogen chloride) 103.0
Formed: Cl-Cl in ClCl (chlorine) 57.8, C-H in c1ccnnc1 108.7
ΔH = 195.6 - 166.5 = 29.1 kcal/mol

O=CC(=O)c1nnon1 + Br (hydrogen bromide) → O=CBr + O=Cc1nnon1
Broken: C-C in O=CC(=O)c1nnon1 71.4, Br-H in Br (hydrogen bromide) 87.2
Formed: C-Br in O=CBr 67.7, C-H in O=Cc1nnon1 92.8
ΔH = 158.6 - 160.5 = -1.9 kcal/mol